Bond dissociation enthalpies of O=[N+]([O-])OCF (calculated, gas phase, 298.15 K, some bonds left out, ±1.8 kJ/mol)

bond	radicals formed	bond dissociation enthalpy (kJ/mol)
C-O	[O][N+](=O)[O-] + [CH2]F	363.6
C-F	[CH2]O[N+](=O)[O-] + fluorine atom, [F]	481.1
N-O	O=[N+][O-] + [O]CF	148.1